**Bond dissociation enthalpy by substituent (calculated, isolated molecules, 298.15 K, from a machine-learned potential, ±0.02 eV)**

| substituent | molecule | product | bond dissociation enthalpy (eV) |
| --- | --- | --- | --- |
| 2-thienyl | C[Si](C)(C)CC=C=Cc1cccs1 | C[Si](C)(C)C[C]=C=Cc1cccs1 + [H] | 3.354 |
| 4-pyridyl | C[Si](C)(C)CC=C=Cc1ccncc1 | C[Si](C)(C)C[C]=C=Cc1ccncc1 + [H] | 3.461 |
| hydroxy | C[Si](C)(C)CC=C=CO | C[Si](C)(C)C[C]=C=CO + [H] | 3.611 |
| H | C=C=CC[Si](C)(C)C | C=C=[C]C[Si](C)(C)C + [H] | 3.713 |
| aminomethyl | C[Si](C)(C)CC=C=CCN | C[Si](C)(C)C[C]=C=CCN + [H] | 3.736 |
| methoxymethyl | COCC=C=CC[Si](C)(C)C | COCC=C=[C]C[Si](C)(C)C + [H] | 3.740 |